Bond strengths (calculated, gas phase, 298.15 K, some bonds left out, ±2 kJ/mol):

OCC1CCN(Cl)C1:

bond: radicals formed | bond dissociation enthalpy (kJ/mol)
C-O: hydroxyl radical, [OH] + [CH2]C1CCN(Cl)C1 | 402
C-C: [CH2]O + ClN1C[CH]CC1 | 360
Cl-N: OCC1CC[N]C1 + chlorine atom, [Cl] | 240
O-H: [O]CC1CCN(Cl)C1 + hydrogen atom, [H] | 444
C-H: O[CH]C1CCN(Cl)C1 + hydrogen atom, [H] | 395
C-H: OC[C]1CCN(Cl)C1 + hydrogen atom, [H] | 412
C-H: OCC1[CH]CN(Cl)C1 + hydrogen atom, [H] | 413

CCc1cccc(C(C)(C)C)c1:

C-C: methyl radical, [CH3] + [CH2]c1cccc(C(C)(C)C)c1 | 324
C-C: ethyl radical, [CH2]C + CC(C)(C)c1c[c]ccc1 | 426
C-C: CCc1c[c]ccc1 + tert-butyl radical, C[C](C)C | 410
C-C: CCc1cccc([C](C)C)c1 + methyl radical, [CH3] | 318
C-H: [CH2]Cc1cccc(C(C)(C)C)c1 + hydrogen atom, [H] | 425
C-H: C[CH]c1cccc(C(C)(C)C)c1 + hydrogen atom, [H] | 365
C-H: CCc1[c]ccc(C(C)(C)C)c1 + hydrogen atom, [H] | 472
C-H: CCc1c[c]cc(C(C)(C)C)c1 + hydrogen atom, [H] | 469
C-H: CCc1cc[c]c(C(C)(C)C)c1 + hydrogen atom, [H] | 467
C-H: [CH2]C(C)(C)c1cccc(CC)c1 + hydrogen atom, [H] | 429
C-H: CCc1[c]c(C(C)(C)C)ccc1 + hydrogen atom, [H] | 465

CC(=O)Nc1ccc2ccc(C(C)C)nc2c1:

C-C: methyl radical, [CH3] + CC(C)c1ccc2ccc(N[C]=O)cc2n1 | 368
C-N: acetyl radical, C[C]=O + CC(C)c1ccc2ccc([NH])cc2n1 | 345
C-N: CC([NH])=O + CC(C)c1ccc2cc[c]cc2n1 | 460
C-C: CC(=O)Nc1ccc2cc[c]nc2c1 + isopropyl radical, C[CH]C | 405
C-C: C[CH]c1ccc2ccc(NC(C)=O)cc2n1 + methyl radical, [CH3] | 320
C-H: [CH2]C(=O)Nc1ccc2ccc(C(C)C)nc2c1 + hydrogen atom, [H] | 410
N-H: CC(=O)[N]c1ccc2ccc(C(C)C)nc2c1 + hydrogen atom, [H] | 402
C-H: CC(=O)Nc1[c]cc2ccc(C(C)C)nc2c1 + hydrogen atom, [H] | 475
C-H: CC(=O)Nc1c[c]c2ccc(C(C)C)nc2c1 + hydrogen atom, [H] | 472
C-H: CC(=O)Nc1ccc2[c]cc(C(C)C)nc2c1 + hydrogen atom, [H] | 470
C-H: CC(=O)Nc1ccc2c[c]c(C(C)C)nc2c1 + hydrogen atom, [H] | 472
C-H: C[C](C)c1ccc2ccc(NC(C)=O)cc2n1 + hydrogen atom, [H] | 368
C-H: [CH2]C(C)c1ccc2ccc(NC(C)=O)cc2n1 + hydrogen atom, [H] | 426
C-H: CC(=O)Nc1[c]c2nc(C(C)C)ccc2cc1 + hydrogen atom, [H] | 483

Nc1n[nH]c(O)n1:

C-N: amino radical, [NH2] + Oc1n[c]n[nH]1 | 476
C-O: Nc1n[c][nH]n1 + hydroxyl radical, [OH] | 505
N-H: [NH]c1n[nH]c(O)n1 + hydrogen atom, [H] | 392
N-H: NC1=N[N]C(O)=N1 + hydrogen atom, [H] | 365
O-H: Nc1n[nH]c([O])n1 + hydrogen atom, [H] | 326